**Tautomeric equilibria (computed, isolated molecules, 298.15 K, machine-learned potential, ±0.3 kcal/mol)**

| tautomer A | tautomer B | ΔH (A to B) (kcal/mol) | ΔG (A to B) (kcal/mol) | B at equilibrium (%) |
| --- | --- | --- | --- | --- |
| C=C(O)C1=CC1C | CC(=O)C1=CC1C | -8.7 | -9.5 | >99 |
| CC(=O)C1C=C1C | CC(=O)C1=CC1C | 5.6 | 5.2 | <1 |
| C=C(O)C1C=C1C | CC(=O)C1=CC1C | -6.8 | -7.8 | >99 |
| CC1=CC1=C(C)O | CC(=O)C1=CC1C | -16.0 | -16.3 | >99 |